**Isomers (calculated, gas phase, 298.15 K, ±0.2 kcal/mol)**

**C17H25F2N3**

| isomer | enthalpy above the lowest of these (kcal/mol) |
| --- | --- |
| CN(c1ccccc1C(F)F)[C@@]12CCCCC[C@@H]1CNCN2 | 0.0 |
| CN(c1ccccc1C(F)F)[C@@]12CCCCC[C@H]1CNCN2 | 1.8 |

**C8H9NO2**

| isomer | enthalpy above the lowest of these (kcal/mol) |
| --- | --- |
| COC(=O)/C=C(/C#N)C1CC1 | 0.0 |
| COC(=O)/C=C(\C#N)C1CC1 | 3.4 |

**C10H10O**

| isomer | enthalpy above the lowest of these (kcal/mol) |
| --- | --- |
| C=C/C=C/C=C/c1ccco1 | 0.0 |
| C=C/C=C\C=C\c1ccco1 | 1.5 |
| C=C/C=C/C=C\c1ccco1 | 1.7 |
| C=C/C=C\C=C/c1ccco1 | 3.6 |

**C8H14**

| isomer | enthalpy above the lowest of these (kcal/mol) |
| --- | --- |
| C1C[C@H]2CCC[C@H]2C1 | 0.0 |
| C1C[C@H]2CCC[C@@H]2C1 | 8.5 |

**C6H14BNO2**

| isomer | enthalpy above the lowest of these (kcal/mol) |
| --- | --- |
| CN(C)[C@@H]1CC[C@@H]1B(O)O | 0.0 |
| CN(C)[C@@H]1CC[C@H]1B(O)O | 5.5 |

**C10H17N**

| isomer | enthalpy above the lowest of these (kcal/mol) |
| --- | --- |
| C=CC/N=C/C=C/C(C)(C)C | 0.0 |
| C=CC/N=C\C=C\C(C)(C)C | 3.0 |
| C=CC/N=C/C=C\C(C)(C)C | 5.0 |
| C=CC/N=C\C=C/C(C)(C)C | 8.4 |

**C10H19NO**

| isomer | enthalpy above the lowest of these (kcal/mol) |
| --- | --- |
| CN(C)CC(=O)/C=C/C(C)(C)C | 0.0 |
| CN(C)CC(=O)/C=C\C(C)(C)C | 5.3 |

**C9H11NO**

| isomer | enthalpy above the lowest of these (kcal/mol) |
| --- | --- |
| CO[N@@]1C[C@@H]1c1ccccc1 | 0.0 |
| CO[N@@]1C[C@H]1c1ccccc1 | 1.9 |